Computed bond strengths (isolated molecules, 298.15 K, from a machine-learned potential, ±0.02 eV)

**C#CN(OCSC)c1nnn[nH]1**

| bond | radicals formed | bond dissociation enthalpy (eV) |
| --- | --- | --- |
| C-N | [C]#C + CSCO[N]c1nnn[nH]1 | 4.015 |
| N-O | C#C[N]c1nnn[nH]1 + CSC[O] | 1.384 |
| C-O | C#CN([O])c1nnn[nH]1 + [CH2]SC | 2.294 |
| C-S | C#CN(O[CH2])c1nnn[nH]1 + C[S] | 3.286 |
| C-S | C#CN(OC[S])c1nnn[nH]1 + methyl radical, [CH3] | 3.265 |
| C-N | C#C[N]OCSC + [c]1nnn[nH]1 | 3.599 |
| C-H | [C]#CN(OCSC)c1nnn[nH]1 + hydrogen atom, [H] | 5.092 |
| C-H | C#CN(O[CH]SC)c1nnn[nH]1 + hydrogen atom, [H] | 4.208 |
| C-H | C#CN(OCS[CH2])c1nnn[nH]1 + hydrogen atom, [H] | 4.152 |
| N-H | C#CN(OCSC)C1=NN=N[N]1 + hydrogen atom, [H] | 4.236 |

**COCNS(=O)(=O)CS(C)(=O)=O**

| bond | radicals formed | bond dissociation enthalpy (eV) |
| --- | --- | --- |
| C-O | methyl radical, [CH3] + CS(=O)(=O)CS(=O)(=O)NC[O] | 3.676 |
| C-O | methoxy radical, C[O] + [CH2]NS(=O)(=O)CS(C)(=O)=O | 3.721 |
| C-N | [CH2]OC + CS(=O)(=O)CS([NH])(=O)=O | 4.088 |
| N-S | COC[NH] + CS(=O)(=O)C[S](=O)=O | 3.524 |
| C-S | COCN[S](=O)=O + [CH2]S(C)(=O)=O | 3.325 |
| C-S | [CH2]S(=O)(=O)NCOC + C[S](=O)=O | 3.167 |
| C-S | COCNS(=O)(=O)C[S](=O)=O + methyl radical, [CH3] | 3.263 |
| C-H | [CH2]OCNS(=O)(=O)CS(C)(=O)=O + hydrogen atom, [H] | 4.228 |
| C-H | CO[CH]NS(=O)(=O)CS(C)(=O)=O + hydrogen atom, [H] | 4.253 |
| N-H | COC[N]S(=O)(=O)CS(C)(=O)=O + hydrogen atom, [H] | 4.713 |
| C-H | COCNS(=O)(=O)[CH]S(C)(=O)=O + hydrogen atom, [H] | 4.495 |
| C-H | [CH2]S(=O)(=O)CS(=O)(=O)NCOC + hydrogen atom, [H] | 4.547 |

**Fc1ccc2c(Cl)c[nH]c2c1**

| bond | radicals formed | bond dissociation enthalpy (eV) |
| --- | --- | --- |
| C-F | fluorine atom, [F] + Clc1c[nH]c2c[c]ccc12 | 5.478 |
| C-Cl | Fc1ccc2[c]c[nH]c2c1 + chlorine atom, [Cl] | 4.421 |
| C-H | Fc1[c]cc2c(Cl)c[nH]c2c1 + hydrogen atom, [H] | 5.015 |
| C-H | Fc1c[c]c2c(Cl)c[nH]c2c1 + hydrogen atom, [H] | 4.967 |
| C-H | Fc1ccc2c(Cl)[c][nH]c2c1 + hydrogen atom, [H] | 5.252 |
| N-H | Fc1ccc2c(c1)[N]C=C2Cl + hydrogen atom, [H] | 3.833 |
| C-H | Fc1[c]c2[nH]cc(Cl)c2cc1 + hydrogen atom, [H] | 5.050 |